# Computed conformers (gas phase, atoms numbered as in the SMILES, hydrogens last, ±0.004 eV)

## CC(C)(C)c1c(S(C)(=O)=O)noc1Br

{"conformer": "1", "shape": "C1-C2-C5-C6 45°; C5-C6-S7-C8 166°", "energy_above_the_lowest_ev": 0.000}
{"conformer": "2", "shape": "C1-C2-C5-C6 67°; C5-C6-S7-C8 94°", "energy_above_the_lowest_ev": 0.133}

## O=C(Oc1ccccc1)c1cc(CCO)c2ncccc2c1

{"conformer": "1", "shape": "O1-C2-O3-C4 0°; C2-O3-C4-C5 122°; O1-C2-C10-C11 1°; C11-C12-C13-C14 108°; C12-C13-C14-O15 83°; hydrogen bond O15-H···N17 1.90 Å", "energy_above_the_lowest_ev": 0.000}
{"conformer": "2", "shape": "O1-C2-O3-C4 0°; C2-O3-C4-C5 -95°; O1-C2-C10-C11 2°; C11-C12-C13-C14 110°; C12-C13-C14-O15 86°; hydrogen bond O15-H···N17 1.90 Å", "energy_above_the_lowest_ev": 0.003}
{"conformer": "3", "shape": "O1-C2-O3-C4 -1°; C2-O3-C4-C5 -79°; O1-C2-C10-C11 177°; C11-C12-C13-C14 110°; C12-C13-C14-O15 86°; hydrogen bond O15-H···N17 1.90 Å", "energy_above_the_lowest_ev": 0.006}
{"conformer": "4", "shape": "O1-C2-O3-C4 -1°; C2-O3-C4-C5 106°; O1-C2-C10-C11 175°; C11-C12-C13-C14 -99°; C12-C13-C14-O15 65°", "energy_above_the_lowest_ev": 0.085}
{"conformer": "5", "shape": "O1-C2-O3-C4 2°; C2-O3-C4-C5 71°; O1-C2-C10-C11 5°; C11-C12-C13-C14 99°; C12-C13-C14-O15 -65°", "energy_above_the_lowest_ev": 0.087}

## COC(=O)n1cccc1[C@@H](C)SC

{"conformer": "1", "shape": "C1-O2-C3-O4 0°; O2-C3-N5-C6 -12°; C8-C9-C10-C11 -20°; C9-C10-S12-C13 -65°", "energy_above_the_lowest_ev": 0.000}
{"conformer": "2", "shape": "C1-O2-C3-O4 0°; O2-C3-N5-C6 -1°; C8-C9-C10-C11 -98°; C9-C10-S12-C13 67°", "energy_above_the_lowest_ev": 0.017}
{"conformer": "3", "shape": "C1-O2-C3-O4 -6°; O2-C3-N5-C6 164°; C8-C9-C10-C11 -17°; C9-C10-S12-C13 -63°", "energy_above_the_lowest_ev": 0.021}
{"conformer": "4", "shape": "C1-O2-C3-O4 0°; O2-C3-N5-C6 -9°; C8-C9-C10-C11 -19°; C9-C10-S12-C13 148°", "energy_above_the_lowest_ev": 0.025}

## O=C[C@@H]1C[C@H]1S

{"conformer": "1", "shape": "O1-C2-C3-C4 32°; C4-C5-S6-H12 147°", "energy_above_the_lowest_ev": 0.000}
{"conformer": "2", "shape": "O1-C2-C3-C4 32°; C4-C5-S6-H12 -73°", "energy_above_the_lowest_ev": 0.012}
{"conformer": "3", "shape": "O1-C2-C3-C4 -147°; C4-C5-S6-H12 144°", "energy_above_the_lowest_ev": 0.030}
{"conformer": "4", "shape": "O1-C2-C3-C4 -145°; C4-C5-S6-H12 -76°", "energy_above_the_lowest_ev": 0.044}

## C[C@@]1(/C=N\O)CC[C@@H]1S

{"conformer": "1", "shape": "C1-C2-C3-N4 -70°; C3-N4-O5-H14 179°; C7-C8-S9-H20 -167°", "energy_above_the_lowest_ev": 0.000}
{"conformer": "2", "shape": "C1-C2-C3-N4 72°; C3-N4-O5-H14 -180°; C7-C8-S9-H20 -41°", "energy_above_the_lowest_ev": 0.022}
{"conformer": "3", "shape": "C1-C2-C3-N4 77°; C3-N4-O5-H14 178°; C7-C8-S9-H20 -176°", "energy_above_the_lowest_ev": 0.059}
{"conformer": "4", "shape": "C1-C2-C3-N4 169°; C3-N4-O5-H14 -178°; C7-C8-S9-H20 -52°", "energy_above_the_lowest_ev": 0.069}
{"conformer": "5", "shape": "C1-C2-C3-N4 78°; C3-N4-O5-H14 179°; C7-C8-S9-H20 65°", "energy_above_the_lowest_ev": 0.074}

## O=C(C[C@@H]1[C@@H](CO)[C@@H](NO)OC[C@H]1F)c1nccnc1[N+](=O)[O-]

{"conformer": "1", "shape": "O1-C2-C3-C4 33°; C2-C3-C4-C5 48°; C4-C5-C6-O7 -72°; C5-C6-O7-H30 -71°; C5-C8-N9-O10 -178°; C3 on C4 equatorial; C6 on C5 equatorial; N9 on C8 axial; F14 on C13 equatorial; hydrogen bond O7-H···O22 2.06 Å", "energy_above_the_lowest_ev": 0.000}
{"conformer": "2", "shape": "O1-C2-C3-C4 14°; C2-C3-C4-C5 53°; C4-C5-C6-O7 57°; C5-C6-O7-H30 -71°; C5-C8-N9-O10 -159°; C3 on C4 equatorial; C6 on C5 equatorial; N9 on C8 axial; F14 on C13 equatorial; hydrogen bond N9-H···O7 2.09 Å", "energy_above_the_lowest_ev": 0.100}
{"conformer": "3", "shape": "O1-C2-C3-C4 108°; C2-C3-C4-C5 -94°; C4-C5-C6-O7 173°; C5-C6-O7-H30 175°; C5-C8-N9-O10 -164°; C3 on C4 equatorial; C6 on C5 equatorial; N9 on C8 axial; F14 on C13 equatorial", "energy_above_the_lowest_ev": 0.123}
{"conformer": "4", "shape": "O1-C2-C3-C4 10°; C2-C3-C4-C5 -168°; C4-C5-C6-O7 -44°; C5-C6-O7-H30 84°; C5-C8-N9-O10 -172°; C3 on C4 axial; C6 on C5 axial; N9 on C8 equatorial; F14 on C13 axial", "energy_above_the_lowest_ev": 0.154}
{"conformer": "5", "shape": "O1-C2-C3-C4 -117°; C2-C3-C4-C5 171°; C4-C5-C6-O7 165°; C5-C6-O7-H30 70°; C5-C8-N9-O10 -166°; C3 on C4 equatorial; C6 on C5 equatorial; N9 on C8 axial; F14 on C13 equatorial", "energy_above_the_lowest_ev": 0.189}